# Conformers (computed, gas phase, atoms numbered as in the SMILES, hydrogens last, ±0.4 kJ/mol)

## CS(=O)(=O)CC(=O)Cc1ccco1

conformer  shape                                                                    relative energy (kJ/mol)
1          C1-S2-C5-C6 -69°; S2-C5-C6-O7 91°; C5-C6-C8-C9 -38°; C6-C8-C9-C10 109°   0.0
2          C1-S2-C5-C6 -69°; S2-C5-C6-O7 86°; C5-C6-C8-C9 -64°; C6-C8-C9-C10 -91°   2.5
3          C1-S2-C5-C6 -68°; S2-C5-C6-O7 85°; C5-C6-C8-C9 178°; C6-C8-C9-C10 -103°  5.1
4          C1-S2-C5-C6 68°; S2-C5-C6-O7 -84°; C5-C6-C8-C9 -178°; C6-C8-C9-C10 4°    8.1

## CCc1ccncc1NC[C@@]1(OC)COCN1

conformer  shape                                                                                                                               relative energy (kJ/mol)
1          C1-C2-C3-C4 103°; C7-C8-N9-C10 18°; C8-N9-C10-C11 170°; N9-C10-C11-O12 -49°; C10-C11-O12-C13 -62°                                   0.0
2          C1-C2-C3-C4 1°; C7-C8-N9-C10 18°; C8-N9-C10-C11 170°; N9-C10-C11-O12 -49°; C10-C11-O12-C13 -63°                                     0.7
3          C1-C2-C3-C4 98°; C7-C8-N9-C10 -16°; C8-N9-C10-C11 -178°; N9-C10-C11-O12 61°; C10-C11-O12-C13 -176°                                  7.3
4          C1-C2-C3-C4 -98°; C7-C8-N9-C10 15°; C8-N9-C10-C11 174°; N9-C10-C11-O12 -57°; C10-C11-O12-C13 -57°                                   11.1
5          C1-C2-C3-C4 -100°; C7-C8-N9-C10 22°; C8-N9-C10-C11 166°; N9-C10-C11-O12 85°; C10-C11-O12-C13 -52°; hydrogen bond N9-H···N17 2.17 Å  13.8

## CC#C[C@@H]1N[C@@H]1CCO

conformer  shape                                                                                relative energy (kJ/mol)
1          N5-C6-C7-C8 61°; C6-C7-C8-O9 -71°; C7-C8-O9-H20 39°; hydrogen bond O9-H···N5 2.04 Å  0.0
2          N5-C6-C7-C8 -7°; C6-C7-C8-O9 64°; C7-C8-O9-H20 -68°; hydrogen bond O9-H···N5 2.11 Å  1.3
3          N5-C6-C7-C8 78°; C6-C7-C8-O9 -61°; C7-C8-O9-H20 63°                                  2.7
4          N5-C6-C7-C8 -160°; C6-C7-C8-O9 77°; C7-C8-O9-H20 -29°                                4.4

## CC#C[C@@H]1N[C@H]1CCO

conformer  shape                                                                                 relative energy (kJ/mol)
1          N5-C6-C7-C8 28°; C6-C7-C8-O9 -68°; C7-C8-O9-H20 57°; hydrogen bond O9-H···N5 2.02 Å   0.0
2          N5-C6-C7-C8 -63°; C6-C7-C8-O9 71°; C7-C8-O9-H20 -38°; hydrogen bond O9-H···N5 2.04 Å  2.4
3          N5-C6-C7-C8 159°; C6-C7-C8-O9 -64°; C7-C8-O9-H20 61°                                  10.4
4          N5-C6-C7-C8 -80°; C6-C7-C8-O9 -62°; C7-C8-O9-H20 -68°                                 10.5
5          N5-C6-C7-C8 -80°; C6-C7-C8-O9 -179°; C7-C8-O9-H20 -67°                                12.2

## c1cnn(C[C@@H]2CC[C@H]3CCO[C@@]34N[C@H]4CC2)c1

conformer  shape                                 relative energy (kJ/mol)
1          N3-N4-C5-C6 -111°; N4-C5-C6-C7 -179°  0.0
2          N3-N4-C5-C6 -103°; N4-C5-C6-C7 -177°  0.0
3          N3-N4-C5-C6 109°; N4-C5-C6-C7 -63°    1.3
4          N3-N4-C5-C6 106°; N4-C5-C6-C7 -55°    1.3
5          N3-N4-C5-C6 115°; N4-C5-C6-C7 -61°    1.9

## C[S@@](=O)[C@@H](O)/C=C/Oc1ccccc1

conformer  shape                                                                                                                        relative energy (kJ/mol)
1          C1-S2-C4-O5 -71°; S2-C4-O5-H19 -35°; S2-C4-C6-C7 -114°; C6-C7-O8-C9 153°; C7-O8-C9-C10 153°; hydrogen bond O5-H···O3 1.98 Å  0.0
2          C1-S2-C4-O5 -72°; S2-C4-O5-H19 -35°; S2-C4-C6-C7 102°; C6-C7-O8-C9 -153°; C7-O8-C9-C10 31°; hydrogen bond O5-H···O3 2.00 Å   2.0
3          C1-S2-C4-O5 -72°; S2-C4-O5-H19 -35°; S2-C4-C6-C7 105°; C6-C7-O8-C9 5°; C7-O8-C9-C10 86°; hydrogen bond O5-H···O3 2.00 Å      2.1
4          C1-S2-C4-O5 -71°; S2-C4-O5-H19 -36°; S2-C4-C6-C7 -119°; C6-C7-O8-C9 -2°; C7-O8-C9-C10 87°; hydrogen bond O5-H···O3 2.00 Å    2.2